# Calculated binding of pairs of molecules (isolated molecules, best geometry found, against the relaxed molecules far apart, from a machine-learned potential, ±0.004 eV)

| pair | energy gained on contact (eV) | closest contact |
| --- | --- | --- |
| hydrogen bromide, Br with fluorobenzene, Fc1ccccc1 | 0.146 | H···C 2.52 Å |
| N#CCCP with fluoromethane, CF | 0.149 | H···F 2.51 Å |

14
Br and Fc1ccccc1, energy gained on contact 0.146 eV
Br -3.161 -1.068 -0.096
H -1.955 -0.412 0.269
F 1.317 -1.755 -1.706
C 0.873 -0.815 -0.860
C 0.425 0.388 -1.377
C -0.033 1.358 -0.493
C -0.041 1.116 0.878
C 0.415 -0.105 1.369
C 0.878 -1.086 0.497
H 0.434 0.547 -2.445
H -0.392 2.302 -0.879
H -0.401 1.872 1.560
H 0.408 -0.300 2.431
H 1.233 -2.042 0.850

16
N#CCCP and CF, energy gained on contact 0.149 eV
N -1.142 0.053 2.348
C -0.239 0.291 1.667
C 0.886 0.601 0.785
C 0.418 1.262 -0.514
P 1.871 1.576 -1.623
H 1.572 1.252 1.328
H 1.410 -0.329 0.569
H -0.249 0.577 -1.036
H -0.131 2.175 -0.297
H 1.182 2.321 -2.603
H 2.355 2.729 -0.963
C -1.643 -2.538 0.099
F -0.577 -1.840 -0.460
H -2.523 -2.366 -0.514
H -1.389 -3.595 0.108
H -1.803 -2.168 1.107